Calculated positions (Å), relaxed positions (Å), forces (eV/Å, ±0.009) and work on the way back, half of force times distance (eV), a distorted molecule. Atoms in the order of the SMILES, hydrogens last

**C=C[C@H](F)N/C=C/SC**

atom x y z x0 y0 z0 Fx Fy Fz work
C1 3.525 1.374 -0.436 3.494 1.498 -0.420 -3.352 10.301 1.562 0.703
C2 2.266 1.851 -0.052 2.266 1.851 -0.052 2.424 -2.215 -0.817 0.000
C3 1.156 0.877 0.191 1.156 0.877 0.191 -0.180 0.135 0.071 0.000
F4 1.642 -0.429 0.031 1.642 -0.429 0.031 -0.001 0.014 -0.004 0.000
N5 0.068 1.139 -0.667 0.068 1.139 -0.667 -0.018 -0.017 0.018 0.000
C6 -1.145 0.476 -0.517 -1.145 0.476 -0.517 -0.025 -0.006 -0.010 0.000
C7 -1.441 -0.417 0.437 -1.441 -0.417 0.437 -0.019 0.004 0.006 0.000
S8 -3.095 -0.939 0.675 -3.095 -0.939 0.675 0.004 0.016 -0.010 0.000
C9 -2.886 -2.721 0.485 -2.886 -2.721 0.485 -0.009 -0.013 0.016 0.000
H10 3.757 0.460 -0.555 3.757 0.460 -0.555 1.540 -6.343 -0.799 0.000
H11 4.255 2.245 -0.586 4.255 2.245 -0.586 -0.735 -1.842 0.086 0.000
H12 1.998 2.890 0.092 1.998 2.890 0.092 0.357 -0.007 -0.100 0.000
H13 0.799 0.925 1.222 0.799 0.925 1.222 -0.017 -0.022 0.001 0.000
H14 0.315 1.394 -1.608 0.315 1.394 -1.608 0.009 0.003 -0.014 0.000
H15 -1.907 0.781 -1.224 -1.907 0.781 -1.224 0.007 -0.005 0.009 0.000
H16 -0.693 -0.787 1.127 -0.693 -0.787 1.127 0.007 -0.001 -0.002 0.000
H17 -2.150 -3.094 1.194 -2.150 -3.094 1.194 0.003 -0.003 0.002 0.000
H18 -2.583 -2.968 -0.529 -2.583 -2.968 -0.529 -0.001 0.002 -0.003 0.000
H19 -3.848 -3.180 0.701 -3.848 -3.180 0.701 0.006 0.000 -0.009 0.000

Sum of the work: 0.703 eV. Energy above the relaxed shape: 0.656 eV